A distorted molecule, calculated positions (Å) and forces (eV/Å, ±0.009). Atoms in the order of the SMILES, hydrogens last

# c1ccc(CC2=NOCC2)cc1

Energy above the relaxed shape: 1.902 eV

C1: at (-1.530, -2.893, -0.307); force (-0.001, -0.035, -0.037)
C2: at (-2.167, -1.695, 0.005); force (0.029, -0.038, 0.135)
C3: at (-1.447, -0.646, 0.561); force (-0.039, 0.255, 0.105)
C4: at (-0.082, -0.780, 0.817); force (0.049, -1.804, -2.006)
C5: at (0.817, 0.286, 1.125); force (-3.836, 2.794, 7.656)
C6: at (0.674, 1.561, 0.506); force (0.849, 0.812, -2.734)
N7: at (0.131, 2.662, 0.863); force (-0.090, -0.344, 0.467)
O8: at (0.261, 3.601, -0.171); force (0.050, -0.208, 0.129)
C9: at (0.654, 2.895, -1.366); force (0.136, -0.023, -0.212)
C10: at (1.288, 1.609, -0.864); force (-0.125, 0.856, -0.540)
C11: at (0.548, -1.981, 0.500); force (-0.408, -0.708, -0.121)
C12: at (-0.171, -3.033, -0.059); force (0.035, -0.121, 0.186)
H13: at (-2.091, -3.710, -0.739); force (0.004, 0.015, -0.022)
H14: at (-3.226, -1.580, -0.183); force (0.028, 0.014, 0.016)
H15: at (-1.941, 0.288, 0.800); force (0.020, 0.022, -0.053)
H16: at (1.722, 0.069, 1.586); force (2.002, -0.677, -0.234)
H17: at (0.261, 0.671, 2.369); force (1.355, -0.877, -2.669)
H18: at (1.321, 3.544, -1.925); force (-0.024, 0.050, 0.001)
H19: at (-0.242, 2.689, -1.954); force (-0.019, 0.013, -0.002)
H20: at (2.375, 1.669, -0.781); force (0.027, -0.005, 0.019)
H21: at (1.035, 0.739, -1.466); force (-0.026, -0.021, 0.024)
H22: at (1.607, -2.094, 0.694); force (-0.003, 0.041, -0.098)
H23: at (0.332, -3.960, -0.300); force (-0.013, -0.011, -0.007)